**Isomers of C9H8FNO2, calculated (gas phase, 298.15 K, from a machine-learned potential, ±1 kJ/mol)**

isomer: enthalpy above the lowest of these (kJ/mol)
O=C(O)[C@H]1N[C@@H]1c1ccc(F)cc1: 0
O=C(O)[C@H]1N[C@H]1c1ccc(F)cc1: 14